## Conformers, calculated (gas phase, atoms numbered as in the SMILES, hydrogens last, machine-learned potential, ±0.4 kJ/mol)

### CC(C)(C)[C@H]1C[C@H]1/C=C\N1CCCCC[C@H]2CCO[C@H]21

conformer: shape | ΔE (kJ/mol)
1: C1-C2-C5-C6 -24°; C6-C7-C8-C9 172°; C8-C9-N10-C11 3° | 0.00
2: C1-C2-C5-C6 94°; C6-C7-C8-C9 -61°; C8-C9-N10-C11 -25° | 9.90
3: C1-C2-C5-C6 -23°; C6-C7-C8-C9 165°; C8-C9-N10-C11 13° | 14.76
4: C1-C2-C5-C6 -34°; C6-C7-C8-C9 -170°; C8-C9-N10-C11 9° | 22.26
5: C1-C2-C5-C6 -23°; C6-C7-C8-C9 160°; C8-C9-N10-C11 15° | 23.33

### CC(C)(C)[C@H]1C[C@H]1NCc1nc(N)nnc1Br

1: C1-C2-C5-C6 -19°; C6-C7-N8-C9 -81°; C7-N8-C9-C10 -64°; N8-C9-C10-N11 -68°; N11-C12-N13-H34 -18° | 0.00
2: C1-C2-C5-C6 -22°; C6-C7-N8-C9 174°; C7-N8-C9-C10 75°; N8-C9-C10-N11 11°; N11-C12-N13-H34 -166° | 0.06
3: C1-C2-C5-C6 78°; C6-C7-N8-C9 163°; C7-N8-C9-C10 71°; N8-C9-C10-N11 16°; N11-C12-N13-H34 -18° | 1.34
4: C1-C2-C5-C6 79°; C6-C7-N8-C9 164°; C7-N8-C9-C10 165°; N8-C9-C10-N11 -14°; N11-C12-N13-H34 166° | 1.58
5: C1-C2-C5-C6 -21°; C6-C7-N8-C9 174°; C7-N8-C9-C10 -165°; N8-C9-C10-N11 105°; N11-C12-N13-H34 17° | 4.15

### CC(C)(C)[C@H]1C[C@@H]1NCc1nc(N)nnc1Br

1: C1-C2-C5-C6 90°; C6-C7-N8-C9 -146°; C7-N8-C9-C10 -64°; N8-C9-C10-N11 -22°; N11-C12-N13-H34 -18° | 0.00
2: C1-C2-C5-C6 86°; C6-C7-N8-C9 -149°; C7-N8-C9-C10 -66°; N8-C9-C10-N11 -21°; N11-C12-N13-H34 18° | 0.16
3: C1-C2-C5-C6 -158°; C6-C7-N8-C9 -149°; C7-N8-C9-C10 -66°; N8-C9-C10-N11 -21°; N11-C12-N13-H34 -18° | 0.20
4: C1-C2-C5-C6 82°; C6-C7-N8-C9 -155°; C7-N8-C9-C10 -166°; N8-C9-C10-N11 15°; N11-C12-N13-H34 -166° | 4.18
5: C1-C2-C5-C6 -156°; C6-C7-N8-C9 -154°; C7-N8-C9-C10 171°; N8-C9-C10-N11 97°; N11-C12-N13-H34 18° | 6.32

### CC(C)(C)[C@H]1C[C@]2(B(O)O)CC[C@@H](B(O)O)C[C@H]2N1

1: C1-C2-C5-C6 61°; C6-C7-B8-O9 -99°; C7-B8-O9-H32 -5°; C7-B8-O10-H33 -1°; C12-C13-B14-O15 166°; C6 on C7 equatorial; B8 on C7 axial; B14 on C13 equatorial; N19 on C18 equatorial; hydrogen bond O10-H···N19 1.92 Å | 0.00
2: C1-C2-C5-C6 61°; C6-C7-B8-O9 -80°; C7-B8-O9-H32 -2°; C7-B8-O10-H33 -177°; C12-C13-B14-O15 -3°; C6 on C7 equatorial; B8 on C7 axial; B14 on C13 equatorial; N19 on C18 equatorial | 6.99
3: C1-C2-C5-C6 180°; C6-C7-B8-O9 -79°; C7-B8-O9-H32 177°; C7-B8-O10-H33 -177°; C12-C13-B14-O15 3°; C6 on C7 equatorial; B8 on C7 axial; B14 on C13 equatorial; N19 on C18 equatorial | 19.02
4: C1-C2-C5-C6 179°; C6-C7-B8-O9 -81°; C7-B8-O9-H32 178°; C7-B8-O10-H33 -177°; C12-C13-B14-O15 -141°; C6 on C7 equatorial; B8 on C7 axial; B14 on C13 equatorial; N19 on C18 equatorial | 31.65
5: C1-C2-C5-C6 180°; C6-C7-B8-O9 101°; C7-B8-O9-H32 -176°; C7-B8-O10-H33 178°; C12-C13-B14-O15 165°; C6 on C7 equatorial; B8 on C7 axial; B14 on C13 equatorial; N19 on C18 equatorial | 31.90

### CC(C)(C)[C@H]1C[C@]2(B(O)O)CC[C@@H](B(O)O)C[C@@H]2N1

1: C1-C2-C5-C6 -66°; C6-C7-B8-O9 71°; C7-B8-O9-H32 3°; C7-B8-O10-H33 178°; C12-C13-B14-O15 99°; C6 on C7 equatorial; B8 on C7 axial; B14 on C13 equatorial; N19 on C18 axial | 0.00
2: C1-C2-C5-C6 176°; C6-C7-B8-O9 144°; C7-B8-O9-H32 -180°; C7-B8-O10-H33 3°; C12-C13-B14-O15 12°; C6 on C7 equatorial; B8 on C7 axial; B14 on C13 equatorial; N19 on C18 axial | 2.36
3: C1-C2-C5-C6 -179°; C6-C7-B8-O9 -24°; C7-B8-O9-H32 -176°; C7-B8-O10-H33 175°; C12-C13-B14-O15 69°; C6 on C7 axial; B8 on C7 equatorial; B14 on C13 axial; N19 on C18 equatorial; hydrogen bond O15-H···O10 2.22 Å | 26.51
4: C1-C2-C5-C6 -178°; C6-C7-B8-O9 -43°; C7-B8-O9-H32 -176°; C7-B8-O10-H33 176°; C12-C13-B14-O15 -31°; C6 on C7 axial; B8 on C7 equatorial; B14 on C13 axial; N19 on C18 equatorial | 26.79
5: C1-C2-C5-C6 64°; C6-C7-B8-O9 148°; C7-B8-O9-H32 177°; C7-B8-O10-H33 -175°; C12-C13-B14-O15 -27°; C6 on C7 axial; B8 on C7 equatorial; B14 on C13 axial; N19 on C18 equatorial | 28.32

### CC(C)(C)[C@H]1C[C@@]2(B(O)O)CC[C@H](B(O)O)C[C@H]2N1

1: C1-C2-C5-C6 176°; C6-C7-B8-O9 -171°; C7-B8-O9-H32 -1°; C7-B8-O10-H33 178°; C12-C13-B14-O15 -62°; hydrogen bond O9-H···O15 2.05 Å | 0.00
2: C1-C2-C5-C6 -63°; C6-C7-B8-O9 -82°; C7-B8-O9-H32 176°; C7-B8-O10-H33 -178°; C12-C13-B14-O15 -131°; C6 on C7 equatorial; B8 on C7 axial; B14 on C13 equatorial; N19 on C18 axial | 13.66
3: C1-C2-C5-C6 58°; C6-C7-B8-O9 110°; C7-B8-O9-H32 -178°; C7-B8-O10-H33 178°; C12-C13-B14-O15 -174°; C6 on C7 equatorial; B8 on C7 axial; B14 on C13 equatorial; N19 on C18 axial | 14.43
4: C1-C2-C5-C6 57°; C6-C7-B8-O9 52°; C7-B8-O9-H32 177°; C7-B8-O10-H33 -176°; C12-C13-B14-O15 -154°; C6 on C7 axial; B8 on C7 equatorial; B14 on C13 axial; N19 on C18 equatorial | 16.27
5: C1-C2-C5-C6 -62°; C6-C7-B8-O9 101°; C7-B8-O9-H32 -178°; C7-B8-O10-H33 176°; C12-C13-B14-O15 -2°; C6 on C7 equatorial; B8 on C7 axial; B14 on C13 equatorial; N19 on C18 axial | 28.26